# Bond dissociation enthalpy by substituent (calculated, gas phase, 298.15 K, from a machine-learned potential, ±0.5 kcal/mol)

substituent: molecule, product, bond dissociation enthalpy (kcal/mol)
acetyl: CC(=O)CNCOC(C)=O, CC(=O)CN[CH]OC(C)=O + [H], 95.8
carbamoyl: CC(=O)OCNCC(N)=O, CC(=O)O[CH]NCC(N)=O + [H], 96.8
benzyl: CC(=O)OCNCCc1ccccc1, CC(=O)O[CH]NCCc1ccccc1 + [H], 97.2
vinyl: C=CCNCOC(C)=O, C=CCN[CH]OC(C)=O + [H], 97.3
cyclopropyl: CC(=O)OCNCC1CC1, CC(=O)O[CH]NCC1CC1 + [H], 97.5
methyl: CCNCOC(C)=O, CCN[CH]OC(C)=O + [H], 97.9
ethyl: CCCNCOC(C)=O, CCCN[CH]OC(C)=O + [H], 97.9
aminomethyl: CC(=O)OCNCCN, CC(=O)O[CH]NCCN + [H], 98.0
hydroxy: CC(=O)OCNCO, CC(=O)O[CH]NCO + [H], 98.0
ethynyl: C#CCNCOC(C)=O, C#CCN[CH]OC(C)=O + [H], 98.1
methoxy: COCNCOC(C)=O, COCN[CH]OC(C)=O + [H], 98.1
acetoxy: CC(=O)OCNCOC(C)=O, CC(=O)O[CH]NCOC(C)=O + [H], 98.2
methylthio: CSCNCOC(C)=O, CSCN[CH]OC(C)=O + [H], 98.2
trifluoromethyl: CC(=O)OCNCC(F)(F)F, CC(=O)O[CH]NCC(F)(F)F + [H], 98.4
dimethylamino: CC(=O)OCNCN(C)C, CC(=O)O[CH]NCN(C)C + [H], 98.5
carboxy: CC(=O)OCNCC(=O)O, CC(=O)O[CH]NCC(=O)O + [H], 98.6
fluoro: CC(=O)OCNCF, CC(=O)O[CH]NCF + [H], 98.9
phenyl: CC(=O)OCNCc1ccccc1, CC(=O)O[CH]NCc1ccccc1 + [H], 99.0
cyano: CC(=O)OCNCC#N, CC(=O)O[CH]NCC#N + [H], 99.1
methylsulfonyl: CC(=O)OCNCS(C)(=O)=O, CC(=O)O[CH]NCS(C)(=O)=O + [H], 100.6

tert-butyl: Cc1ncc(C(C)(C)C)cn1, Cc1n[c]c(C(C)(C)C)cn1 + [H], 104.3
acetamido: CC(=O)Nc1cnc(C)nc1, CC(=O)Nc1[c]nc(C)nc1 + [H], 104.5
methoxy: COc1cnc(C)nc1, COc1[c]nc(C)nc1 + [H], 104.5
cyclopropyl: Cc1ncc(C2CC2)cn1, Cc1n[c]c(C2CC2)cn1 + [H], 104.7
isopropyl: Cc1ncc(C(C)C)cn1, Cc1n[c]c(C(C)C)cn1 + [H], 104.9
amino: Cc1ncc(N)cn1, Cc1n[c]c(N)cn1 + [H], 105.1
methyl: Cc1cnc(C)nc1, Cc1[c]nc(C)nc1 + [H], 105.4
ethyl: CCc1cnc(C)nc1, CCc1[c]nc(C)nc1 + [H], 105.4
aminomethyl: Cc1ncc(CN)cn1, Cc1n[c]c(CN)cn1 + [H], 105.5
hydroxymethyl: Cc1ncc(CO)cn1, Cc1n[c]c(CO)cn1 + [H], 105.6
mercapto: Cc1ncc(S)cn1, Cc1n[c]c(S)cn1 + [H], 105.7
formyl: Cc1ncc(C=O)cn1, Cc1n[c]c(C=O)cn1 + [H], 106.1
fluoro: Cc1ncc(F)cn1, Cc1n[c]c(F)cn1 + [H], 106.9
ethynyl: C#Cc1cnc(C)nc1, C#Cc1[c]nc(C)nc1 + [H], 107.0
methoxycarbonyl: COC(=O)c1cnc(C)nc1, COC(=O)c1[c]nc(C)nc1 + [H], 107.2
methylsulfonyl: Cc1ncc(S(C)(=O)=O)cn1, Cc1n[c]c(S(C)(=O)=O)cn1 + [H], 107.2
bromo: Cc1ncc(Br)cn1, Cc1n[c]c(Br)cn1 + [H], 107.3
cyano: Cc1ncc(C#N)cn1, Cc1n[c]c(C#N)cn1 + [H], 107.4
carboxy: Cc1ncc(C(=O)O)cn1, Cc1n[c]c(C(=O)O)cn1 + [H], 108.0
nitro: Cc1ncc([N+](=O)[O-])cn1, Cc1n[c]c([N+](=O)[O-])cn1 + [H], 108.4

bromo: CCC(C)(C)Br, [CH2]C(C)(Br)CC + [H], 99.8
methylsulfonyl: CCC(C)(C)S(C)(=O)=O, [CH2]C(C)(CC)S(C)(=O)=O + [H], 100.5
mercapto: CCC(C)(C)S, [CH2]C(C)(S)CC + [H], 100.6
methylthio: CCC(C)(C)SC, [CH2]C(C)(CC)SC + [H], 101.1
acetyl: CCC(C)(C)C(C)=O, [CH2]C(C)(CC)C(C)=O + [H], 101.3
amino: CCC(C)(C)N, [CH2]C(C)(N)CC + [H], 101.4
formyl: CCC(C)(C)C=O, [CH2]C(C)(C=O)CC + [H], 101.5
hydroxymethyl: CCC(C)(C)CO, [CH2]C(C)(CC)CO + [H], 101.6
aminomethyl: CCC(C)(C)CN, [CH2]C(C)(CC)CN + [H], 101.7
H: CCC(C)C, [CH2]C(C)CC + [H], 101.7
carbamoyl: CCC(C)(C)C(N)=O, [CH2]C(C)(CC)C(N)=O + [H], 101.7
carboxy: CCC(C)(C)C(=O)O, [CH2]C(C)(CC)C(=O)O + [H], 102.3
methoxycarbonyl: CCC(C)(C)C(=O)OC, [CH2]C(C)(CC)C(=O)OC + [H], 102.4
phenyl: CCC(C)(C)c1ccccc1, [CH2]C(C)(CC)c1ccccc1 + [H], 102.4
methyl: CCC(C)(C)C, [CH2]C(C)(C)CC + [H], 102.5
trifluoromethyl: CCC(C)(C)C(F)(F)F, [CH2]C(C)(CC)C(F)(F)F + [H], 102.6
vinyl: C=CC(C)(C)CC, [CH2]C(C)(C=C)CC + [H], 102.6
ethynyl: C#CC(C)(C)CC, C#CC([CH2])(C)CC + [H], 102.8
acetamido: CCC(C)(C)NC(C)=O, [CH2]C(C)(CC)NC(C)=O + [H], 102.8
fluoro: CCC(C)(C)F, [CH2]C(C)(F)CC + [H], 103.4